Computed heats of reaction (isolated molecules, 298.15 K, ±3 kJ/mol)

reaction	type	reaction enthalpy (kJ/mol)
O=[N+]([O-])C1CCCSCC1C#Cc1cn[nH]c1 + C (methane) ⇌ C#Cc1cn[nH]c1 + CC1CSCCCC1[N+](=O)[O-]	exchange of groups with methane	22
O=[N+]([O-])C1CCCSCC1C#Cc1cn[nH]c1 + O[N+](=O)[O-] (nitric acid) ⇌ O=[N+]([O-])c1[nH]ncc1C#CC1CSCCCC1[N+](=O)[O-] + O (water)	nitration of the aromatic ring with nitric acid	-105
O=[N+]([O-])C1CCCSCC1C#Cc1cn[nH]c1 + O[N+](=O)[O-] (nitric acid) ⇌ O=[N+]([O-])c1n[nH]cc1C#CC1CSCCCC1[N+](=O)[O-] + O (water)	nitration of the aromatic ring with nitric acid	-102
O=[N+]([O-])C1CCCSCC1C#Cc1cn[nH]c1 + 3 [H][H] (hydrogen) ⇌ NC1CCCSCC1C#Cc1cn[nH]c1 + 2 O (water)	reduction of the nitro group with hydrogen	-434
O=[N+]([O-])C1CCNCS1 + ClCl (chlorine) ⇌ O=[N+]([O-])C1SCNCC1Cl + Cl (hydrogen chloride)	chlorination of a saturated carbon	-129
O=[N+]([O-])C1CCNCS1 + ClCl (chlorine) ⇌ O=[N+]([O-])C1(Cl)CCNCS1 + Cl (hydrogen chloride)	chlorination of a saturated carbon	-111
O=[N+]([O-])C1CCNCS1 + OO (hydrogen peroxide) ⇌ O=[N+]([O-])C1CCNCS1=O + O (water)	oxidation of the sulfur atom with hydrogen peroxide	-217
O=[N+]([O-])C1CCNCS1 + 3 [H][H] (hydrogen) ⇌ NC1CCNCS1 + 2 O (water)	reduction of the nitro group with hydrogen	-459
O=[N+]([O-])C1CCOCN1 + ClCl (chlorine) ⇌ O=[N+]([O-])C1(Cl)CCOCN1 + Cl (hydrogen chloride)	chlorination of a saturated carbon	-119
O=[N+]([O-])C1CCOCN1 + ClCl (chlorine) ⇌ O=[N+]([O-])C1CC(Cl)OCN1 + Cl (hydrogen chloride)	chlorination of a saturated carbon	-124
O=[N+]([O-])C1CCOCN1 + 3 [H][H] (hydrogen) ⇌ NC1CCOCN1 + 2 O (water)	reduction of the nitro group with hydrogen	-445